## Deprotonation enthalpy by substituent (calculated, isolated molecules, 298.15 K, from a machine-learned potential, ±0.4 kcal/mol)

substituent	molecule	product	deprotonation enthalpy (kcal/mol)
methylsulfonyl	CS(=O)(=O)CNCC=O	CS(=O)(=O)C[N-]CC=O	358.4
cyano	N#CCNCC=O	N#CC[N-]CC=O	363.0
carbamoyl	NC(=O)CNCC=O	NC(=O)C[N-]CC=O	365.1
trifluoromethyl	O=CCNCC(F)(F)F	O=CC[N-]CC(F)(F)F	365.9
formyl	O=CCNCC=O	O=CC[N-]CC=O	366.7
hydroxymethyl	O=CCNCCO	O=CC[N-]CCO	368.2
acetyl	CC(=O)CNCC=O	CC(=O)C[N-]CC=O	370.2
acetamido	CC(=O)NCNCC=O	CC(=O)NC[N-]CC=O	371.3
hydroxy	O=CCNCO	O=CC[N-]CO	371.6
aminomethyl	NCCNCC=O	NCC[N-]CC=O	373.1
ethynyl	C#CCNCC=O	C#CC[N-]CC=O	373.2
phenyl	O=CCNCc1ccccc1	O=CC[N-]Cc1ccccc1	373.2
benzyl	O=CCNCCc1ccccc1	O=CC[N-]CCc1ccccc1	373.3
methoxy	COCNCC=O	COC[N-]CC=O	373.7
methoxycarbonyl	COC(=O)CNCC=O	COC(=O)C[N-]CC=O	374.0
tert-butyl	CC(C)(C)CNCC=O	CC(C)(C)C[N-]CC=O	374.4
amino	NCNCC=O	NC[N-]CC=O	375.1
dimethylamino	CN(C)CNCC=O	CN(C)C[N-]CC=O	375.8
isopropyl	CC(C)CNCC=O	CC(C)C[N-]CC=O	375.8
vinyl	C=CCNCC=O	C=CC[N-]CC=O	376.2
cyclopropyl	O=CCNCC1CC1	O=CC[N-]CC1CC1	377.3
ethyl	CCCNCC=O	CCC[N-]CC=O	377.5
methyl	CCNCC=O	CC[N-]CC=O	377.9
H	CNCC=O	C[N-]CC=O	379.3